**Calculated conformers (isolated molecules, atoms numbered as in the SMILES, hydrogens last, ±0.4 kJ/mol)**

O=C(S)[C@@H]1CO1:

conformer,shape,energy above the lowest (kJ/mol)
1,O1-C2-S3-H7 -174°; O1-C2-C4-C5 -120°,0.0
2,O1-C2-S3-H7 -2°; O1-C2-C4-C5 36°,9.4
3,O1-C2-S3-H7 178°; O1-C2-C4-C5 41°,14.8
4,O1-C2-S3-H7 3°; O1-C2-C4-C5 127°,23.3

CNc1cccc2nc([Si](C)(C)[C@@H](C)Cl)cc(CS(N)(=O)=O)c12:

conformer,shape,energy above the lowest (kJ/mol)
1,C1-N2-C3-C4 -4°; N8-C9-Si10-C11 -155°; C9-Si10-C13-C14 -59°; C16-C17-C18-S19 85°; C17-C18-S19-N20 -60°; hydrogen bond N2-H···O22 1.95 Å,0.0
2,C1-N2-C3-C4 -3°; N8-C9-Si10-C11 180°; C9-Si10-C13-C14 58°; C16-C17-C18-S19 87°; C17-C18-S19-N20 -60°; hydrogen bond N2-H···O22 1.95 Å,5.0
3,C1-N2-C3-C4 -5°; N8-C9-Si10-C11 177°; C9-Si10-C13-C14 59°; C16-C17-C18-S19 81°; C17-C18-S19-N20 -177°; hydrogen bond N2-H···O21 1.96 Å,6.5
4,C1-N2-C3-C4 -4°; N8-C9-Si10-C11 162°; C9-Si10-C13-C14 176°; C16-C17-C18-S19 86°; C17-C18-S19-N20 -61°; hydrogen bond N2-H···O21 1.95 Å,7.2
5,C1-N2-C3-C4 6°; N8-C9-Si10-C11 -35°; C9-Si10-C13-C14 -62°; C16-C17-C18-S19 -81°; C17-C18-S19-N20 177°; hydrogen bond N2-H···O22 1.97 Å,7.6

NS(=O)(=O)c1[nH]ncc1C[C@@H]1Cc2nnncc2[C@@H]1Cl:

conformer,shape,energy above the lowest (kJ/mol)
1,H21-N1-S2-O3 45°; N1-S2-C5-N6 -99°; C8-C9-C10-C11 -94°; C9-C10-C11-C12 -176°,0.0
2,H21-N1-S2-O3 -109°; N1-S2-C5-N6 129°; C8-C9-C10-C11 -63°; C9-C10-C11-C12 -60°,2.0
3,H21-N1-S2-O3 -115°; N1-S2-C5-N6 102°; C8-C9-C10-C11 -102°; C9-C10-C11-C12 -176°,2.2
4,H21-N1-S2-O3 -115°; N1-S2-C5-N6 110°; C8-C9-C10-C11 94°; C9-C10-C11-C12 -65°,2.5
5,H21-N1-S2-O3 -114°; N1-S2-C5-N6 -23°; C8-C9-C10-C11 -123°; C9-C10-C11-C12 175°,3.7